Computed conformers (gas phase, atoms numbered as in the SMILES, hydrogens last, ±0.4 kJ/mol)

O=S(=O)(C1CCCCC1)[C@@]12CCN[C@@H]1[C@H]1CCCCC[C@H]1CC2:

conformer  shape                                   energy above the lowest (kJ/mol)
1          O1-S2-C4-C5 62°; O1-S2-C10-C11 -164°    0.00
2          O1-S2-C4-C5 -175°; O1-S2-C10-C11 -165°  2.16
3          O1-S2-C4-C5 52°; O1-S2-C10-C11 66°      4.58
4          O1-S2-C4-C5 -170°; O1-S2-C10-C11 -169°  8.54
5          O1-S2-C4-C5 173°; O1-S2-C10-C11 67°     9.96

O=S(=O)(C1CCCCC1)[C@@]12CCN[C@H]1[C@@H]1CCCCC[C@H]1CC2:

conformer  shape                                                                                                                                                                    energy above the lowest (kJ/mol)
1          O1-S2-C4-C5 -23°; O1-S2-C10-C11 -170°; S2 on C4 equatorial; S2 on C10 axial; C11 on C10 equatorial; N13 on C14 equatorial; C16 on C15 equatorial; C20 on C21 equatorial  0.00
2          O1-S2-C4-C5 -62°; O1-S2-C10-C11 164°; hydrogen bond N13-H···O3 2.11 Å                                                                                                    15.33
3          O1-S2-C4-C5 102°; O1-S2-C10-C11 64°; S2 on C4 axial; S2 on C10 axial; C11 on C10 equatorial; N13 on C14 equatorial; C16 on C15 equatorial; C20 on C21 equatorial         17.46
4          O1-S2-C4-C5 30°; O1-S2-C10-C11 -176°                                                                                                                                     19.02
5          O1-S2-C4-C5 58°; O1-S2-C10-C11 -157°                                                                                                                                     20.44

O=S(=O)(C1CCCCC1)[C@@H]1C[C@@H](NO)[C@@H]2C[C@@H]21:

conformer  shape                                                                                                   energy above the lowest (kJ/mol)
1          O1-S2-C4-C5 175°; O1-S2-C10-C11 55°; C11-C12-N13-O14 -56°; C12-N13-O14-H34 -124°; S2 on C4 equatorial   0.00
2          O1-S2-C4-C5 -68°; O1-S2-C10-C11 -177°; C11-C12-N13-O14 65°; C12-N13-O14-H34 -134°; S2 on C4 equatorial  3.34
3          O1-S2-C4-C5 179°; O1-S2-C10-C11 165°; C11-C12-N13-O14 -55°; C12-N13-O14-H34 -123°; S2 on C4 equatorial  4.91
4          O1-S2-C4-C5 37°; O1-S2-C10-C11 59°; C11-C12-N13-O14 66°; C12-N13-O14-H34 -129°; S2 on C4 equatorial     5.77
5          O1-S2-C4-C5 -175°; O1-S2-C10-C11 53°; C11-C12-N13-O14 46°; C12-N13-O14-H34 122°; S2 on C4 axial         8.17

O=S(=O)(C1CCCCC1)[C@@H]1CC[C@H]2CCC[C@H]21:

conformer  shape                                                       energy above the lowest (kJ/mol)
1          O1-S2-C4-C5 -54°; O1-S2-C10-C11 67°; S2 on C4 equatorial    0.00
2          O1-S2-C4-C5 33°; O1-S2-C10-C11 69°; S2 on C4 equatorial     5.92
3          O1-S2-C4-C5 63°; O1-S2-C10-C11 179°; S2 on C4 equatorial    10.40
4          O1-S2-C4-C5 -63°; O1-S2-C10-C11 -72°; S2 on C4 equatorial   10.69
5          O1-S2-C4-C5 -165°; O1-S2-C10-C11 177°; S2 on C4 equatorial  11.54

O=S(=O)(C1CCCCC1)[C@@H]1CCCNc2cocc21:

conformer  shape                                                       energy above the lowest (kJ/mol)
1          O1-S2-C4-C5 -56°; O1-S2-C10-C11 169°; S2 on C4 equatorial   0.00
2          O1-S2-C4-C5 177°; O1-S2-C10-C11 -49°; S2 on C4 equatorial   0.70
3          O1-S2-C4-C5 -44°; O1-S2-C10-C11 -177°; S2 on C4 equatorial  1.07
4          O1-S2-C4-C5 -67°; O1-S2-C10-C11 -165°; S2 on C4 equatorial  1.97

O=S(=O)([C@@H]1CCCCCOC1)[C@@H]1CN[C@@H]2CCCCCN[C@@H]2C1:

conformer  shape                                                                                                energy above the lowest (kJ/mol)
1          O1-S2-C4-C5 53°; O1-S2-C12-C13 -174°; S2 on C12 equatorial; C16 on C15 axial; N21 on C22 equatorial  0.00
2          O1-S2-C4-C5 66°; O1-S2-C12-C13 -62°; S2 on C12 equatorial; C16 on C15 axial; N21 on C22 equatorial   7.58
3          O1-S2-C4-C5 -172°; O1-S2-C12-C13 95°; hydrogen bond N21-H···O1 2.07 Å                                7.63
4          O1-S2-C4-C5 -175°; O1-S2-C12-C13 61°; S2 on C12 equatorial; C16 on C15 axial; N21 on C22 equatorial  8.18
5          O1-S2-C4-C5 -54°; O1-S2-C12-C13 58°                                                                  10.36